# Bonds broken and formed (calculated, isolated molecules, 298.15 K, bond dissociation enthalpies in kJ/mol, from a machine-learned potential, ±2 kJ/mol)

COc1cocc1Br + hydrogen peroxide, OO -> Oc1cocc1Br + methyl hydroperoxide, COO
Broken: C-O in COc1cocc1Br 443, O-O in hydrogen peroxide, OO 210
Formed: C-O in Oc1cocc1Br 484, O-O in methyl hydroperoxide, COO 184
ΔH = 653 - 668 = -15 kJ/mol